Electron affinities of radicals (calculated, isolated molecules, 298.15 K, ±2 kJ/mol)

radical	anion	electron affinity (kJ/mol)
CN(CC[NH])C(=O)CC(C)(C)C	CN(CC[NH-])C(=O)CC(C)(C)C	123.8
CN(CC[NH])C(=O)CC(N)=O	CN(CC[NH-])C(=O)CC(N)=O	148.5
CN(CCN)C(=O)[CH]C(C)(C)C	CN(CCN)C(=O)[CH-]C(C)(C)C	172.4
CN(CCN)C(=O)[CH]C(N)=O	CN(CCN)C(=O)[CH-]C(N)=O	237.4
CN(CCN)C(=O)CC([NH])=O	CN(CCN)C(=O)CC([NH-])=O	314.1